**Conformers (calculated, isolated molecules, atoms numbered as in the SMILES, hydrogens last, from a machine-learned potential, ±0.4 kJ/mol)**

**CSc1cc(Cl)cc(CNc2ccc(/C=N/OCO)cc2S)c1**

conformer	shape	ΔE (kJ/mol)
1	C1-S2-C3-C4 -171°; C7-C8-C9-N10 168°; C8-C9-N10-C11 -61°; C9-N10-C11-C12 -19°; C13-C14-C15-N16 176°	0.0
2	C1-S2-C3-C4 0°; C7-C8-C9-N10 90°; C8-C9-N10-C11 -172°; C9-N10-C11-C12 -15°; C13-C14-C15-N16 -179°	6.0
3	C1-S2-C3-C4 -178°; C7-C8-C9-N10 106°; C8-C9-N10-C11 166°; C9-N10-C11-C12 18°; C13-C14-C15-N16 2°	6.7
4	C1-S2-C3-C4 -176°; C7-C8-C9-N10 117°; C8-C9-N10-C11 78°; C9-N10-C11-C12 33°; C13-C14-C15-N16 -173°	7.2
5	C1-S2-C3-C4 -1°; C7-C8-C9-N10 64°; C8-C9-N10-C11 177°; C9-N10-C11-C12 16°; C13-C14-C15-N16 -179°	10.3

**CSc1cc(Cl)cc(CNc2ccc(/C=N\OCO)cc2S)c1**

conformer	shape	ΔE (kJ/mol)
1	C1-S2-C3-C4 1°; C7-C8-C9-N10 63°; C8-C9-N10-C11 178°; C9-N10-C11-C12 14°; C13-C14-C15-N16 -177°	0.0
2	C1-S2-C3-C4 -177°; C7-C8-C9-N10 70°; C8-C9-N10-C11 173°; C9-N10-C11-C12 16°; C13-C14-C15-N16 1°	1.0
3	C1-S2-C3-C4 0°; C7-C8-C9-N10 84°; C8-C9-N10-C11 -172°; C9-N10-C11-C12 -16°; C13-C14-C15-N16 179°	1.0
4	C1-S2-C3-C4 178°; C7-C8-C9-N10 78°; C8-C9-N10-C11 174°; C9-N10-C11-C12 16°; C13-C14-C15-N16 178°	1.5
5	C1-S2-C3-C4 170°; C7-C8-C9-N10 -170°; C8-C9-N10-C11 61°; C9-N10-C11-C12 20°; C13-C14-C15-N16 5°	2.1

**CSc1cc(Cl)cc(NCc2ncc(NCc3cocn3)o2)c1**

conformer	shape	ΔE (kJ/mol)
1	C1-S2-C3-C4 0°; C7-C8-N9-C10 162°; C8-N9-C10-C11 -68°; N9-C10-C11-N12 -89°; C13-C14-N15-C16 128°	0.0
2	C1-S2-C3-C4 -177°; C7-C8-N9-C10 23°; C8-N9-C10-C11 52°; N9-C10-C11-N12 -132°; C13-C14-N15-C16 53°	3.8
3	C1-S2-C3-C4 177°; C7-C8-N9-C10 -151°; C8-N9-C10-C11 58°; N9-C10-C11-N12 56°; C13-C14-N15-C16 -138°	8.9
4	C1-S2-C3-C4 2°; C7-C8-N9-C10 164°; C8-N9-C10-C11 -57°; N9-C10-C11-N12 130°; C13-C14-N15-C16 -9°	17.9
5	C1-S2-C3-C4 179°; C7-C8-N9-C10 21°; C8-N9-C10-C11 65°; N9-C10-C11-N12 73°; C13-C14-N15-C16 20°	19.7

**CSc1cc(Cl)nnc1O[C@@H](C)N**

conformer	shape	ΔE (kJ/mol)
1	C1-S2-C3-C4 -131°; N8-C9-O10-C11 -1°; C9-O10-C11-C12 169°; O10-C11-N13-H22 65°	0.0
2	C1-S2-C3-C4 130°; N8-C9-O10-C11 4°; C9-O10-C11-C12 167°; O10-C11-N13-H22 64°	0.5
3	C1-S2-C3-C4 -129°; N8-C9-O10-C11 -3°; C9-O10-C11-C12 83°; O10-C11-N13-H22 60°	7.5
4	C1-S2-C3-C4 -130°; N8-C9-O10-C11 -5°; C9-O10-C11-C12 -67°; O10-C11-N13-H22 57°; hydrogen bond N13-H···N8 2.29 Å	11.4

**CSc1cc(F)cc([Si](C)(C)C)c1C(F)(F)F**

conformer	shape	ΔE (kJ/mol)
1	C1-S2-C3-C4 -14°; C7-C8-Si9-C10 8°; C8-C13-C14-F15 100°	0.0
2	C1-S2-C3-C4 -82°; C7-C8-Si9-C10 -4°; C8-C13-C14-F15 5°	4.7
3	C1-S2-C3-C4 -81°; C7-C8-Si9-C10 115°; C8-C13-C14-F15 120°	4.7

**CSc1cc(N(C)C)c([C@@H](C=O)Sc2cccnn2)nn1**

conformer	shape	ΔE (kJ/mol)
1	C1-S2-C3-C4 180°; C4-C5-N6-C7 20°; C5-C9-C10-C11 73°; C9-C10-C11-O12 0°; C9-C10-S13-C14 158°	0.0
2	C1-S2-C3-C4 -180°; C4-C5-N6-C7 116°; C5-C9-C10-C11 157°; C9-C10-C11-O12 138°; C9-C10-S13-C14 120°	1.1
3	C1-S2-C3-C4 179°; C4-C5-N6-C7 13°; C5-C9-C10-C11 130°; C9-C10-C11-O12 -131°; C9-C10-S13-C14 155°	1.6
4	C1-S2-C3-C4 179°; C4-C5-N6-C7 19°; C5-C9-C10-C11 28°; C9-C10-C11-O12 -131°; C9-C10-S13-C14 -48°	2.3
5	C1-S2-C3-C4 178°; C4-C5-N6-C7 -116°; C5-C9-C10-C11 137°; C9-C10-C11-O12 131°; C9-C10-S13-C14 -45°	6.5